Calculated enthalpies of homolysis (isolated molecules, 298.15 K, some bonds left out, from a machine-learned potential, ±0.5 kcal/mol):

**[N-]=[N+]=CC1CCCC(F)C1**

bond,radicals formed,enthalpy of homolysis (kcal/mol)
C-F,[N-]=[N+]=CC1C[CH]CCC1 + fluorine atom ([F]),115.1
C-H,[N-]=[N+]=CC1[CH]C(F)CCC1 + hydrogen atom ([H]),100.5
C-H,[N-]=[N+]=CC1CC[CH]C(F)C1 + hydrogen atom ([H]),100.2
C-H,[N-]=[N+]=CC1[CH]CCC(F)C1 + hydrogen atom ([H]),99.5
C-H,[N-]=[N+]=CC1C[CH]CC(F)C1 + hydrogen atom ([H]),99.2
C-H,[N-]=[N+]=CC1CCC[C](F)C1 + hydrogen atom ([H]),98.7
C-H,[N-]=[N+]=[C]C1CCCC(F)C1 + hydrogen atom ([H]),95.5
C-C,[CH]=[N+]=[N-] + FC1C[CH]CCC1,85.1

**CC(=O)OCS(=O)(=O)NCN(C)C**

bond,radicals formed,enthalpy of homolysis (kcal/mol)
N-H,CC(=O)OCS(=O)(=O)[N]CN(C)C + hydrogen atom ([H]),105.2
C-H,[CH2]C(=O)OCS(=O)(=O)NCN(C)C + hydrogen atom ([H]),100.3
C-H,CC(=O)O[CH]S(=O)(=O)NCN(C)C + hydrogen atom ([H]),100.1
C-O,acetyl radical (C[C]=O) + CN(C)CNS(=O)(=O)C[O],99.2
C-C,methyl radical ([CH3]) + CN(C)CNS(=O)(=O)CO[C]=O,97.3
C-H,[CH2]N(C)CNS(=O)(=O)COC(C)=O + hydrogen atom ([H]),94.9
C-H,CC(=O)OCS(=O)(=O)N[CH]N(C)C + hydrogen atom ([H]),92.9
C-O,CC([O])=O + [CH2]S(=O)(=O)NCN(C)C,89.2
C-N,CC(=O)OCS([NH])(=O)=O + [CH2]N(C)C,87.6
C-N,C[N]CNS(=O)(=O)COC(C)=O + methyl radical ([CH3]),82.7
C-N,[CH2]NS(=O)(=O)COC(C)=O + C[N]C,79.3
N-S,CC(=O)OC[S](=O)=O + CN(C)C[NH],77.4
C-S,[CH2]OC(C)=O + CN(C)CN[S](=O)=O,71.9

**C=CCC(=O)OCc1ccc(N)cc1**

bond,radicals formed,enthalpy of homolysis (kcal/mol)
C-H,C=CCC(=O)OCc1c[c]c(N)cc1 + hydrogen atom ([H]),113.2
C-H,C=CCC(=O)OCc1[c]cc(N)cc1 + hydrogen atom ([H]),112.6
C-H,[CH]=CCC(=O)OCc1ccc(N)cc1 + hydrogen atom ([H]),111.3
C-H,C=[C]CC(=O)OCc1ccc(N)cc1 + hydrogen atom ([H]),108.1
C-N,C=CCC(=O)OCc1cc[c]cc1 + amino radical ([NH2]),104.5
C-C,[CH2]OC(=O)CC=C + Nc1cc[c]cc1,103.5
C-O,C=CC[C]=O + Nc1ccc(C[O])cc1,100.4
C-C,vinyl radical ([CH]=C) + [CH2]C(=O)OCc1ccc(N)cc1,96.5
N-H,C=CCC(=O)OCc1ccc([NH])cc1 + hydrogen atom ([H]),91.3
C-H,C=CCC(=O)O[CH]c1ccc(N)cc1 + hydrogen atom ([H]),86.5
C-H,C=C[CH]C(=O)OCc1ccc(N)cc1 + hydrogen atom ([H]),81.6
C-C,allyl radical ([CH2]C=C) + Nc1ccc(CO[C]=O)cc1,77.7
C-O,C=CCC([O])=O + [CH2]c1ccc(N)cc1,76.6

**propynylcyclopropane (CC#CC1CC1)**

bond,radicals formed,enthalpy of homolysis (kcal/mol)
C-C,[C]#CC + [CH]1CC1,133.5
C-C,methyl radical ([CH3]) + [C]#CC1CC1,123.0
C-H,CC#CC1[CH]C1 + hydrogen atom ([H]),108.9
C-H,CC#C[C]1CC1 + hydrogen atom ([H]),99.0
C-H,[CH2]C#CC1CC1 + hydrogen atom ([H]),89.9

**CCc1nc(Cl)cs1**

bond,radicals formed,enthalpy of homolysis (kcal/mol)
C-H,CCc1nc(Cl)[c]s1 + hydrogen atom ([H]),120.0
C-C,ethyl radical ([CH2]C) + Clc1cs[c]n1,104.8
C-H,[CH2]Cc1nc(Cl)cs1 + hydrogen atom ([H]),102.3
C-Cl,CCc1n[c]cs1 + chlorine atom ([Cl]),96.9
C-H,C[CH]c1nc(Cl)cs1 + hydrogen atom ([H]),85.0
C-C,methyl radical ([CH3]) + [CH2]c1nc(Cl)cs1,76.7

**COC(=O)C1CC(C)OC1=O**

bond,radicals formed,enthalpy of homolysis (kcal/mol)
C-H,[CH2]C1CC(C(=O)OC)C(=O)O1 + hydrogen atom ([H]),103.3
C-O,methoxy radical (C[O]) + CC1CC([C]=O)C(=O)O1,101.7
C-H,COC(=O)C1[CH]C(C)OC1=O + hydrogen atom ([H]),100.5
C-H,[CH2]OC(=O)C1CC(C)OC1=O + hydrogen atom ([H]),100.1
C-H,COC(=O)C1C[C](C)OC1=O + hydrogen atom ([H]),96.2
C-H,COC(=O)[C]1CC(C)OC1=O + hydrogen atom ([H]),92.9
C-C,COC(=O)C1C[CH]OC1=O + methyl radical ([CH3]),90.6
C-O,methyl radical ([CH3]) + CC1CC(C([O])=O)C(=O)O1,89.9
C-C,CO[C]=O + CC1C[CH]C(=O)O1,86.7

**O=C(S)CC1CCC1**

bond,radicals formed,enthalpy of homolysis (kcal/mol)
C-H,O=C(S)CC1[CH]CC1 + hydrogen atom ([H]),100.4
C-H,O=C(S)CC1C[CH]C1 + hydrogen atom ([H]),100.1
C-H,O=C(S)C[C]1CCC1 + hydrogen atom ([H]),98.0
C-H,O=C(S)[CH]C1CCC1 + hydrogen atom ([H]),91.7
S-H,O=C([S])CC1CCC1 + hydrogen atom ([H]),88.6
C-C,[CH2]C(=O)S + [CH]1CCC1,86.1
C-C,O=[C]S + [CH2]C1CCC1,80.8
C-S,O=[C]CC1CCC1 + sulfanyl radical ([SH]),74.4

**Nc1n[nH]cc1Cl**

bond,radicals formed,enthalpy of homolysis (kcal/mol)
C-H,Nc1n[nH][c]c1Cl + hydrogen atom ([H]),120.5
C-N,amino radical ([NH2]) + Clc1[c]n[nH]c1,111.6
C-Cl,Nc1[c]c[nH]n1 + chlorine atom ([Cl]),102.2
N-H,[NH]c1n[nH]cc1Cl + hydrogen atom ([H]),93.0
N-H,NC1=N[N]C=C1Cl + hydrogen atom ([H]),92.8